**Effects of one substituent (computed, gas phase, 298.15 K, ±2 kJ/mol)**

**Bond dissociation enthalpy**

substituent: molecule | product | bond dissociation enthalpy (kJ/mol)
methyl: CN1CCN(F)CC1 | CN1[CH]CN(F)CC1 + [H] | 386.2
aminomethyl: NCN1CCN(F)CC1 | NCN1[CH]CN(F)CC1 + [H] | 386.6
dimethylamino: CN(C)N1CCN(F)CC1 | CN(C)N1[CH]CN(F)CC1 + [H] | 389.9
carbamoyl: NC(=O)N1CCN(F)CC1 | NC(=O)N1[CH]CN(F)CC1 + [H] | 391.3
benzyl: FN1CCN(Cc2ccccc2)CC1 | FN1C[CH]N(Cc2ccccc2)CC1 + [H] | 391.9
methoxycarbonyl: COC(=O)N1CCN(F)CC1 | COC(=O)N1[CH]CN(F)CC1 + [H] | 394.7
carboxy: O=C(O)N1CCN(F)CC1 | O=C(O)N1[CH]CN(F)CC1 + [H] | 396.3
mercapto: FN1CCN(S)CC1 | FN1C[CH]N(S)CC1 + [H] | 396.6
formyl: O=CN1CCN(F)CC1 | O=CN1[CH]CN(F)CC1 + [H] | 397.8
trifluoromethyl: FN1CCN(C(F)(F)F)CC1 | FN1C[CH]N(C(F)(F)F)CC1 + [H] | 403.1
acetoxy: CC(=O)ON1CCN(F)CC1 | CC(=O)ON1[CH]CN(F)CC1 + [H] | 403.4
fluoro: FN1CCN(F)CC1 | FN1[CH]CN(F)CC1 + [H] | 407.8

amino: CC(=O)CNC(=O)NCN | CC(=O)CNC(=O)[N]CN + [H] | 426.9
methylthio: CSCNC(=O)NCC(C)=O | CSC[N]C(=O)NCC(C)=O + [H] | 428.4
phenyl: CC(=O)CNC(=O)NCc1ccccc1 | CC(=O)CNC(=O)[N]Cc1ccccc1 + [H] | 430.2
hydroxymethyl: CC(=O)CNC(=O)NCCO | CC(=O)CNC(=O)[N]CCO + [H] | 431.2
cyano: CC(=O)CNC(=O)NCC#N | CC(=O)CNC(=O)[N]CC#N + [H] | 431.8
carbamoyl: CC(=O)CNC(=O)NCC(N)=O | CC(=O)CNC(=O)[N]CC(N)=O + [H] | 432.0
aminomethyl: CC(=O)CNC(=O)NCCN | CC(=O)CNC(=O)[N]CCN + [H] | 432.3
formyl: CC(=O)CNC(=O)NCC=O | CC(=O)CNC(=O)[N]CC=O + [H] | 437.9
methoxycarbonyl: COC(=O)CNC(=O)NCC(C)=O | COC(=O)C[N]C(=O)NCC(C)=O + [H] | 438.2
dimethylamino: CC(=O)CNC(=O)NCN(C)C | CC(=O)CNC(=O)[N]CN(C)C + [H] | 443.6
methylsulfonyl: CC(=O)CNC(=O)NCS(C)(=O)=O | CC(=O)CNC(=O)[N]CS(C)(=O)=O + [H] | 443.8
acetamido: CC(=O)CNC(=O)NCNC(C)=O | CC(=O)CNC(=O)[N]CNC(C)=O + [H] | 445.9

**Deprotonation enthalpy**

substituent: molecule | product | deprotonation enthalpy (kJ/mol)
methylsulfonyl: CN(CS(C)(=O)=O)C(=O)CC(C)(C)C | CN(CS(C)(=O)=O)C(=O)[CH-]C(C)(C)C | 1488.9
nitro: CN(C[N+](=O)[O-])C(=O)CC(C)(C)C | CN(C[N+](=O)[O-])C(=O)[CH-]C(C)(C)C | 1500.7
carboxy: CN(CC(=O)O)C(=O)CC(C)(C)C | CN(CC(=O)O)C(=O)[CH-]C(C)(C)C | 1507.8
methylthio: CSCN(C)C(=O)CC(C)(C)C | CSCN(C)C(=O)[CH-]C(C)(C)C | 1525.6
formyl: CN(CC=O)C(=O)CC(C)(C)C | CN(CC=O)C(=O)[CH-]C(C)(C)C | 1527.8
2-hydroxyethyl: CN(CCCO)C(=O)CC(C)(C)C | CN(CCCO)C(=O)[CH-]C(C)(C)C | 1531.6
amino: CN(CN)C(=O)CC(C)(C)C | CN(CN)C(=O)[CH-]C(C)(C)C | 1538.6
ethynyl: C#CCN(C)C(=O)CC(C)(C)C | C#CCN(C)C(=O)[CH-]C(C)(C)C | 1539.0
methoxycarbonyl: COC(=O)CN(C)C(=O)CC(C)(C)C | COC(=O)CN(C)C(=O)[CH-]C(C)(C)C | 1541.2
dimethylamino: CN(C)CN(C)C(=O)CC(C)(C)C | CN(C)CN(C)C(=O)[CH-]C(C)(C)C | 1544.0
vinyl: C=CCN(C)C(=O)CC(C)(C)C | C=CCN(C)C(=O)[CH-]C(C)(C)C | 1544.6
cyclopropyl: CN(CC1CC1)C(=O)CC(C)(C)C | CN(CC1CC1)C(=O)[CH-]C(C)(C)C | 1549.5